Conformers, calculated (isolated molecules, atoms numbered as in the SMILES, hydrogens last, machine-learned potential, ±0.4 kJ/mol)

C=C[C@]1(N(C)C)NCC[C@@H](C)[C@H]1NC(=O)c1cnccc1CC

| conformer | shape | relative energy (kJ/mol) |
| --- | --- | --- |
| 1 | C1-C2-C3-N4 93°; C2-C3-N4-C5 -62°; C10-C12-N13-C14 -101°; C12-N13-C14-O15 10°; N13-C14-C16-C17 -42°; C2 on C3 axial; N4 on C3 equatorial; C11 on C10 equatorial; N13 on C12 axial | 0.00 |
| 2 | C1-C2-C3-N4 94°; C2-C3-N4-C5 -61°; C10-C12-N13-C14 -100°; C12-N13-C14-O15 9°; N13-C14-C16-C17 -42°; C2 on C3 axial; N4 on C3 equatorial; C11 on C10 equatorial; N13 on C12 axial | 4.06 |
| 3 | C1-C2-C3-N4 92°; C2-C3-N4-C5 58°; C10-C12-N13-C14 83°; C12-N13-C14-O15 -9°; N13-C14-C16-C17 -49°; C2 on C3 axial; N4 on C3 equatorial; C11 on C10 equatorial; N13 on C12 axial; hydrogen bond N7-H···O15 1.99 Å | 22.11 |
| 4 | C1-C2-C3-N4 92°; C2-C3-N4-C5 -61°; C10-C12-N13-C14 -93°; C12-N13-C14-O15 -169°; N13-C14-C16-C17 -66°; C2 on C3 axial; N4 on C3 equatorial; C11 on C10 equatorial; N13 on C12 axial | 26.14 |
| 5 | C1-C2-C3-N4 90°; C2-C3-N4-C5 45°; C10-C12-N13-C14 -165°; C12-N13-C14-O15 -154°; N13-C14-C16-C17 -129°; C2 on C3 axial; N4 on C3 equatorial; C11 on C10 equatorial; N13 on C12 axial | 31.06 |

C=C[C@]1(N(C)C)NCC[C@@H](C)[C@@H]1NC(=O)c1cnccc1CC

| conformer | shape | relative energy (kJ/mol) |
| --- | --- | --- |
| 1 | C1-C2-C3-N4 113°; C2-C3-N4-C5 169°; C10-C12-N13-C14 106°; C12-N13-C14-O15 -4°; N13-C14-C16-C17 -46°; C2 on C3 axial; N4 on C3 equatorial; C11 on C10 equatorial; N13 on C12 equatorial | 0.00 |
| 2 | C1-C2-C3-N4 35°; C2-C3-N4-C5 55°; C10-C12-N13-C14 119°; C12-N13-C14-O15 0°; N13-C14-C16-C17 -39°; C2 on C3 axial; N4 on C3 equatorial; C11 on C10 equatorial; N13 on C12 equatorial | 4.15 |
| 3 | C1-C2-C3-N4 104°; C2-C3-N4-C5 -51°; C10-C12-N13-C14 103°; C12-N13-C14-O15 12°; N13-C14-C16-C17 46°; C2 on C3 axial; N4 on C3 equatorial; C11 on C10 equatorial; N13 on C12 equatorial | 7.07 |
| 4 | C1-C2-C3-N4 146°; C2-C3-N4-C5 179°; C10-C12-N13-C14 123°; C12-N13-C14-O15 -4°; N13-C14-C16-C17 50° | 11.05 |
| 5 | C1-C2-C3-N4 142°; C2-C3-N4-C5 -56°; C10-C12-N13-C14 132°; C12-N13-C14-O15 -9°; N13-C14-C16-C17 53° | 16.27 |